**Vibrations of C=C/C=C(\S)C(=O)S(C)(=O)=O, C6H8O3S2 (computed, isolated molecules, harmonic)**

Frequencies (harmonic, cm-1): 36, 57, 104, 109, 137, 177, 206, 221, 230, 257, 262, 334, 362, 381, 424, 448, 509, 539, 650, 688, 716, 734, 829, 888, 956, 962, 973, 975, 994, 1012, 1159, 1191, 1256, 1330, 1351, 1355, 1370, 1451, 1456, 1458, 1606, 1661, 1721, 2698, 3070, 3153, 3172, 3175, 3194, 3197, 3252
Zero-point energy: 83.6 kcal/mol
Entropy at 298.15 K (vibrations below 60 cm^-1 counted as 60): 467.3 J/(mol K)
Rotational constants (GHz): 1.189, 0.619, 0.444